Enthalpies of homolysis of C=CCSC=CC=O (computed, gas phase, 298.15 K, from a machine-learned potential, ±1.9 kJ/mol)

| bond | radicals formed | enthalpy of homolysis (kJ/mol) |
| --- | --- | --- |
| C-C | vinyl radical, [CH]=C + [CH2]SC=CC=O | 396 |
| C-S | allyl radical, [CH2]C=C + O=CC=C[S] | 240 |
| C-S | C=CC[S] + [CH]=CC=O | 375 |
| C-C | [CH]=CSCC=C + formyl radical, [CH]=O | 414 |
| C-H | [CH]=CCSC=CC=O + hydrogen atom, [H] | 466 |
| C-H | C=[C]CSC=CC=O + hydrogen atom, [H] | 452 |
| C-H | C=C[CH]SC=CC=O + hydrogen atom, [H] | 348 |
| C-H | C=CCS[C]=CC=O + hydrogen atom, [H] | 441 |
| C-H | C=CCSC=[C]C=O + hydrogen atom, [H] | 473 |
| C-H | C=CCSC=C[C]=O + hydrogen atom, [H] | 377 |